Geometry, calculated (isolated molecules, Å, at the energy minimum)

CP(C)COC#C/C(=N/O)c1nnn[nH]1, C7H10N5O2P

Rotational constants (GHz): 0.873, 0.314, 0.247

25
CP(C)COC#C/C(=N/O)c1nnn[nH]1 C7H10N5O2P
H -0.581 2.377 -1.909
H -0.596 3.774 -0.811
C -0.856 2.650 1.864
H -1.938 2.733 1.955
N -0.827 -3.931 -0.249
C -0.968 2.761 -0.966
H 1.804 1.559 1.295
C 1.360 1.929 0.369
O 1.542 -4.784 -1.160
O 1.990 1.265 -0.754
H -0.873 -0.808 0.159
C -0.185 -2.779 -0.329
N -2.067 -3.643 0.218
H -0.431 3.652 1.797
N 1.999 -3.507 -1.158
N -1.020 -1.814 0.080
C 1.795 -0.021 -0.765
H -2.055 2.785 -1.032
P -0.467 1.640 0.388
C 1.642 -1.218 -0.785
H 0.610 -4.816 -0.849
C 1.189 -2.571 -0.777
N -2.189 -2.375 0.418
H 1.605 2.982 0.241
H -0.481 2.157 2.759

CP(C)COC(=O)c1cc(C(F)(F)F)ncn1, C9H10F3N2O2P

Rotational constants (GHz): 1.111, 0.171, 0.162

27
CP(C)COC(=O)c1cc(C(F)(F)F)ncn1 C9H10F3N2O2P
H -0.700 3.146 1.094
P 1.724 3.157 0.906
H 1.164 1.526 2.636
F -2.549 -4.969 -0.576
C 0.006 3.135 0.266
H 2.230 1.832 -1.102
H -1.989 -1.711 1.234
O 1.331 0.430 0.877
C 0.107 -0.033 1.091
F -3.824 -3.475 -1.457
C -1.740 -2.768 -0.644
C 0.002 -2.106 -1.911
N 0.424 -1.185 -1.043
F -3.533 -3.519 0.677
C -0.294 -1.063 0.071
C -1.419 -1.839 0.328
C 1.771 1.508 1.733
H 0.571 -2.206 -2.824
O -0.635 0.298 1.983
H 2.550 3.566 -1.328
N -1.045 -2.914 -1.769
H -0.189 2.265 -0.363
C 2.629 2.731 -0.633
H 3.685 2.583 -0.408
H 2.802 1.273 1.991
C -2.927 -3.696 -0.499
H -0.151 4.033 -0.331

CP(C)COC(=O)c1ccnnn1, C7H10N3O2P

Rotational constants (GHz): 1.553, 0.380, 0.341

23
CP(C)COC(=O)c1ccnnn1 C7H10N3O2P
H 2.104 0.129 1.718
N -2.204 2.357 -2.731
C -0.308 1.473 -1.068
N -2.514 1.598 -1.693
H 1.138 2.464 -2.313
H -0.754 3.295 -3.828
C 0.724 0.941 -0.115
C 1.076 -0.136 1.953
C 1.034 -2.325 0.193
H 0.867 -3.390 0.035
H 0.811 0.265 2.929
N -1.589 1.162 -0.855
H 0.304 -1.770 -0.398
P 0.884 -1.970 1.987
H -1.454 -1.449 1.436
O 1.897 0.938 -0.398
C -0.938 -2.067 2.170
H -1.223 -1.749 3.172
H -1.248 -3.104 2.048
O 0.185 0.508 1.014
H 2.038 -2.081 -0.150
C -0.927 2.675 -2.961
C 0.096 2.238 -2.145

CP(C)CO[C@H](O)c1cccc(Cl)c1, C10H14ClO2P

Rotational constants (GHz): 1.341, 0.214, 0.196

28
CP(C)CO[C@H](O)c1cccc(Cl)c1 C10H14ClO2P
C 2.238 2.283 2.479
C -2.098 -0.114 -2.838
H 1.593 0.392 -0.266
H -1.564 0.643 -2.266
P -1.300 -1.760 -2.701
O -1.775 -0.590 1.631
H -2.158 -1.979 -0.453
H -3.126 -0.177 -2.482
C -0.490 -0.747 1.087
H -0.587 -2.775 -0.623
C -1.154 -1.870 -0.870
C 0.427 -1.299 -3.117
H -2.069 0.302 1.418
C 2.370 1.764 1.197
C 1.215 1.808 3.289
C 1.493 0.790 0.732
H 1.089 -2.140 -2.913
Cl 1.036 2.444 4.890
O -0.507 -0.731 -0.312
H 3.161 2.126 0.556
H -0.165 -1.731 1.440
H -2.126 0.178 -3.887
H 0.761 -0.431 -2.550
C 0.330 0.837 2.844
H -0.457 0.482 3.492
H 2.911 3.042 2.850
H 0.486 -1.078 -4.182
C 0.467 0.328 1.554

CP(C)CO[C@H]1CCC[C@H]1[N+](=O)[O-], C8H16NO3P

Rotational constants (GHz): 1.273, 0.440, 0.379

29
CP(C)CO[C@H]1CCC[C@H]1[N+](=O)[O-] C8H16NO3P
H 1.578 1.145 -0.481
H 1.187 -1.661 -0.624
C 0.697 0.835 0.096
H -0.208 2.767 -0.271
H -2.463 -3.209 -1.399
H 1.249 3.471 1.483
H -2.300 -1.426 -3.686
N 0.157 -0.600 2.021
C 1.558 1.461 2.263
O -0.726 -0.030 2.643
H -1.867 -0.164 -2.513
H -1.100 1.707 0.818
H 1.345 -0.590 -2.032
C 0.629 -1.046 -1.338
C 1.241 0.238 1.414
O 0.209 -1.803 1.819
H 1.418 1.249 3.320
C -1.473 -0.922 -3.187
C -0.105 2.049 0.538
H 2.609 1.706 2.115
H -2.064 -1.747 -0.468
H -0.863 -0.443 -3.953
P -0.473 -2.173 -2.291
C -1.653 -2.625 -0.962
H -0.048 2.923 2.528
H -1.148 -3.243 -0.221
C 0.647 2.606 1.756
O -0.102 -0.030 -0.661
H 2.070 -0.447 1.273

CP(C)CO[C@H]1O[C@H](C(C)(C)C)N[C@@H]([N+](=O)[O-])[C@]2(F)CCO[C@H]12, C14H26FN2O5P

Rotational constants (GHz): 0.340, 0.177, 0.130

49
CP(C)CO[C@H]1O[C@H](C(C)(C)C)N[C@@H]([N+](=O)[O-])[C@]2(F)CCO[C@H]12 C14H26FN2O5P
H -1.971 -1.688 1.116
C -0.379 -1.010 2.422
H -2.116 0.246 2.735
H -0.877 -1.328 -3.861
C 0.732 -1.643 3.260
C -1.926 -1.468 -4.117
O 3.210 2.390 2.535
F 3.055 0.913 -0.075
H 1.980 3.078 -3.294
C -1.307 -0.193 3.315
P -2.950 -1.812 -2.634
C 1.921 1.707 -0.264
H 1.449 -2.177 2.632
H -2.828 -0.542 -0.570
O 0.929 1.569 -2.422
C 2.128 2.328 -2.523
H -2.769 0.509 -1.991
N 2.368 2.913 1.829
C 1.371 2.020 1.129
O 2.277 4.110 1.597
H -2.074 -4.060 -2.536
H -2.023 -2.301 -4.812
C -0.505 0.736 -0.746
H -1.064 1.634 -1.023
H 2.027 0.485 2.233
C 0.954 0.901 -1.171
C -1.164 -2.109 1.713
H 0.301 -2.362 3.956
C 2.303 2.898 -1.127
H -0.924 -2.923 -1.797
C 0.266 -0.117 1.358
H -0.760 0.608 3.810
H 1.597 3.711 -0.964
H -2.295 -0.572 -4.614
H -1.743 -0.840 4.078
N 1.134 0.888 1.974
H -0.521 -2.694 1.052
H -2.380 -3.435 -0.917
H 1.266 -0.895 3.845
C -2.386 -0.424 -1.563
C -1.977 -3.183 -1.897
O -0.732 0.578 0.636
H 1.396 -0.093 -1.287
O -0.966 -0.360 -1.473
H 3.306 3.247 -0.894
H 0.476 2.627 1.029
H 2.968 1.684 -2.796
H 0.824 -0.766 0.668
H -1.600 -2.787 2.447